**Reaction energies, computed (gas phase, 298.15 K, ±0.7 kcal/mol)**

reaction	type	reaction enthalpy (kcal/mol)
NCc1cnc(C2CC2)nc1 + C ⇌ CN + Cc1cnc(C2CC2)nc1	exchange of groups with methane	3.9
NCc1cnc(CN)nc1 + O[N+](=O)[O-] ⇌ NCc1ncc(CN)c([N+](=O)[O-])n1 + O	nitration of the aromatic ring with nitric acid	-27.2